# Conformers of CCOC[Si](C)(C)c1cc(N)c2c(c1)[C@H](CNC(C)=O)CC2, calculated (isolated molecules, atoms numbered as in the SMILES, hydrogens last, ±0.004 eV)

conformer	shape	relative energy (eV)
1	C1-C2-O3-C4 179°; C2-O3-C4-Si5 179°; O3-C4-Si5-C6 171°; C4-Si5-C8-C9 24°; C9-C10-N11-H37 154°	0.000
2	C1-C2-O3-C4 -179°; C2-O3-C4-Si5 -179°; O3-C4-Si5-C6 -60°; C4-Si5-C8-C9 -74°; C9-C10-N11-H37 155°	0.004
3	C1-C2-O3-C4 180°; C2-O3-C4-Si5 -180°; O3-C4-Si5-C6 60°; C4-Si5-C8-C9 -83°; C9-C10-N11-H37 -23°	0.010
4	C1-C2-O3-C4 73°; C2-O3-C4-Si5 175°; O3-C4-Si5-C6 56°; C4-Si5-C8-C9 -118°; C9-C10-N11-H37 -26°	0.039
5	C1-C2-O3-C4 75°; C2-O3-C4-Si5 179°; O3-C4-Si5-C6 173°; C4-Si5-C8-C9 24°; C9-C10-N11-H37 156°	0.062